# Bonds broken and formed (calculated, isolated molecules, 298.15 K, bond dissociation enthalpies in kJ/mol, ±2 kJ/mol)

CCC(O)C(=O)OC + hydrogen peroxide (OO) → ethanol (CCO) + COC(=O)C(O)O; broken C-C in CCC(O)C(=O)OC 316.9, O-O in hydrogen peroxide (OO) 209.5; formed C-O in ethanol (CCO) 392.7, C-O in COC(=O)C(O)O 354.6; ΔH 526.4 - 747.3 = -220.9 kJ/mol